## Reaction enthalpies from bond strengths (calculated, isolated molecules, 298.15 K, bond dissociation enthalpies in kcal/mol, ±0.6 kcal/mol)

CCC(CCN(C)C)C(C)(C)C + water (O) → methanol (CO) + CC(CCN(C)C)C(C)(C)C
Broken: C-C in CCC(CCN(C)C)C(C)(C)C 86.8, O-H in water (O) 118.6
Formed: C-O in methanol (CO) 91.8, C-H in CC(CCN(C)C)C(C)(C)C 100.7
ΔH = 205.4 - 192.5 = 12.9 kcal/mol